**Computed conformers (isolated molecules, atoms numbered as in the SMILES, hydrogens last, ±0.1 kcal/mol)**

C[C@]1(/C(Br)=C(\O)n2cncn2)C[C@H]1Oc1c(S)ccnc1F

conformer,shape,relative energy (kcal/mol)
1,C1-C2-C3-Br4 54°; C3-C5-O6-H26 169°; C3-C5-N7-C8 33°; C12-C13-O14-C15 138°; C13-O14-C15-C16 -140°; hydrogen bond O6-H···N11 1.95 Å,0.00
2,C1-C2-C3-Br4 -97°; C3-C5-O6-H26 -167°; C3-C5-N7-C8 -27°; C12-C13-O14-C15 -103°; C13-O14-C15-C16 -98°; hydrogen bond O6-H···N11 1.94 Å,0.76
3,C1-C2-C3-Br4 70°; C3-C5-O6-H26 167°; C3-C5-N7-C8 31°; C12-C13-O14-C15 -108°; C13-O14-C15-C16 -135°; hydrogen bond O6-H···N11 1.97 Å,1.63

C[C@]1([C@H](C#N)NS(=O)(=O)c2ncns2)CN[C@H](Br)C[C@@H]1C(F)(F)F

conformer,shape,relative energy (kcal/mol)
1,C1-C2-C3-C4 -55°; C2-C3-N6-S7 -173°; C3-N6-S7-O8 170°; N6-S7-C10-N11 -49°; C19-C20-C21-F22 66°; hydrogen bond N6-H···N16 2.12 Å,0.00
2,C1-C2-C3-C4 170°; C2-C3-N6-S7 -128°; C3-N6-S7-O8 44°; N6-S7-C10-N11 63°; C19-C20-C21-F22 -63°; C1 on C2 axial; C3 on C2 equatorial; Br18 on C17 equatorial; C21 on C20 equatorial,4.81
3,C1-C2-C3-C4 66°; C2-C3-N6-S7 -137°; C3-N6-S7-O8 -5°; N6-S7-C10-N11 -64°; C19-C20-C21-F22 -56°,5.13
4,C1-C2-C3-C4 -62°; C2-C3-N6-S7 111°; C3-N6-S7-O8 180°; N6-S7-C10-N11 38°; C19-C20-C21-F22 -62°; C1 on C2 axial; C3 on C2 equatorial; Br18 on C17 equatorial; C21 on C20 equatorial,7.44
5,C1-C2-C3-C4 39°; C2-C3-N6-S7 -124°; C3-N6-S7-O8 179°; N6-S7-C10-N11 61°; C19-C20-C21-F22 53°; C1 on C2 axial; C3 on C2 equatorial; Br18 on C17 equatorial; C21 on C20 equatorial,9.29

C[C@]1([C@H](C#N)NS(=O)(=O)c2ncns2)CN[C@@H](Br)C[C@H]1C(F)(F)F

conformer,shape,relative energy (kcal/mol)
1,C1-C2-C3-C4 59°; C2-C3-N6-S7 -146°; C3-N6-S7-O8 44°; N6-S7-C10-N11 -59°; C19-C20-C21-F22 -155°; C1 on C2 axial; C3 on C2 equatorial; Br18 on C17 axial; C21 on C20 axial,0.00
2,C1-C2-C3-C4 59°; C2-C3-N6-S7 -129°; C3-N6-S7-O8 47°; N6-S7-C10-N11 61°; C19-C20-C21-F22 -37°; C1 on C2 axial; C3 on C2 equatorial; Br18 on C17 axial; C21 on C20 axial,0.02
3,C1-C2-C3-C4 -164°; C2-C3-N6-S7 -127°; C3-N6-S7-O8 -177°; N6-S7-C10-N11 68°; C19-C20-C21-F22 -161°; C1 on C2 axial; C3 on C2 equatorial; Br18 on C17 axial; C21 on C20 axial,1.74
4,C1-C2-C3-C4 57°; C2-C3-N6-S7 -145°; C3-N6-S7-O8 -158°; N6-S7-C10-N11 -64°; C19-C20-C21-F22 -155°; C1 on C2 axial; C3 on C2 equatorial; Br18 on C17 axial; C21 on C20 axial,2.28
5,C1-C2-C3-C4 -54°; C2-C3-N6-S7 -157°; C3-N6-S7-O8 26°; N6-S7-C10-N11 152°; C19-C20-C21-F22 -59°; C1 on C2 equatorial; C3 on C2 axial; Br18 on C17 equatorial; C21 on C20 equatorial; hydrogen bond N6-H···N16 2.01 Å,2.73

C[C@]1([C@H](C#N)NS(=O)(=O)c2ncns2)CN[C@@H](Br)C[C@@H]1C(F)(F)F

conformer,shape,relative energy (kcal/mol)
1,C1-C2-C3-C4 -54°; C2-C3-N6-S7 -137°; C3-N6-S7-O8 -133°; N6-S7-C10-N11 -56°; C19-C20-C21-F22 -56°; C1 on C2 axial; C3 on C2 equatorial; Br18 on C17 axial; C21 on C20 equatorial,0.00
2,C1-C2-C3-C4 68°; C2-C3-N6-S7 -123°; C3-N6-S7-O8 -180°; N6-S7-C10-N11 56°; C19-C20-C21-F22 175°,3.34
3,C1-C2-C3-C4 171°; C2-C3-N6-S7 -126°; C3-N6-S7-O8 43°; N6-S7-C10-N11 62°; C19-C20-C21-F22 174°; C1 on C2 axial; C3 on C2 equatorial; Br18 on C17 axial; C21 on C20 equatorial,5.01
4,C1-C2-C3-C4 -62°; C2-C3-N6-S7 -165°; C3-N6-S7-O8 -157°; N6-S7-C10-N11 -86°; C19-C20-C21-F22 -53°; C1 on C2 axial; C3 on C2 equatorial; Br18 on C17 axial; C21 on C20 equatorial,8.50

CC1(C(C)(C)[C@H](C#N)NCC2CCC2)CCC1

conformer,shape,relative energy (kcal/mol)
1,C1-C2-C3-C4 72°; C2-C3-C6-C7 -53°; C3-C6-N9-C10 -172°; C6-N9-C10-C11 -175°; N9-C10-C11-C12 74°,0.00
2,C1-C2-C3-C4 72°; C2-C3-C6-C7 -52°; C3-C6-N9-C10 -166°; C6-N9-C10-C11 79°; N9-C10-C11-C12 64°,0.14
3,C1-C2-C3-C4 -167°; C2-C3-C6-C7 -53°; C3-C6-N9-C10 -173°; C6-N9-C10-C11 64°; N9-C10-C11-C12 -92°,1.40
4,C1-C2-C3-C4 -79°; C2-C3-C6-C7 -179°; C3-C6-N9-C10 -170°; C6-N9-C10-C11 -176°; N9-C10-C11-C12 173°,1.44
5,C1-C2-C3-C4 -66°; C2-C3-C6-C7 -174°; C3-C6-N9-C10 -171°; C6-N9-C10-C11 81°; N9-C10-C11-C12 66°,1.65

CC(C)([N+](=O)[O-])[C@]1(C)CCC[C@H]2COCS[C@@H]21

conformer,shape,relative energy (kcal/mol)
1,C1-C2-N4-O5 -138°; C1-C2-C7-C8 -32°; C2 on C7 axial; C8 on C7 equatorial; C13 on C12 equatorial; S16 on C17 equatorial; C11 on C12 equatorial; C7 on C17 equatorial,0.00
2,C1-C2-N4-O5 -14°; C1-C2-C7-C8 -165°,3.22
3,C1-C2-N4-O5 -158°; C1-C2-C7-C8 45°; C2 on C7 axial; C8 on C7 equatorial; C13 on C12 equatorial; S16 on C17 equatorial; C11 on C12 equatorial; C7 on C17 equatorial,3.42
4,C1-C2-N4-O5 -160°; C1-C2-C7-C8 161°; C2 on C7 axial; C8 on C7 equatorial; C13 on C12 equatorial; S16 on C17 equatorial; C11 on C12 equatorial; C7 on C17 equatorial,6.64
5,C1-C2-N4-O5 -90°; C1-C2-C7-C8 38°,6.84